Computed heats of reaction (isolated molecules, 298.15 K, ±2 kJ/mol)

reaction: ΔH (kJ/mol)
- O=NCCOC(F)(F)F + C (methane) → CCOC(F)(F)F + CN=O: 3.5
- O=NCCOC(F)(F)F + ClCl (chlorine) → O=NCC(Cl)OC(F)(F)F + Cl (hydrogen chloride): -113.4
- O=NCCOC(F)(F)F + C (methane) → CCN=O + COC(F)(F)F: 9.9
- O=NCCOC(F)(F)F + ClCl (chlorine) → O=NC(Cl)COC(F)(F)F + Cl (hydrogen chloride): -109.5
- CCC(C)P(C)C + ClCl (chlorine) → CC(CCCl)P(C)C + Cl (hydrogen chloride): -122.7
- CCC(C)P(C)C + C (methane) → CC (ethane) + CC(C)P(C)C: 7.8
- CCC(C)P(C)C + ClCl (chlorine) → CCC(C)(Cl)P(C)C + Cl (hydrogen chloride): -137.3
- CCC(C)P(C)C + C (methane) → CCC (propane) + CCP(C)C: 11.1
- CSCC(=O)F + ClCl (chlorine) → O=C(F)CSCCl + Cl (hydrogen chloride): -113.0
- CSCC(=O)F + OO (hydrogen peroxide) → CS(=O)CC(=O)F + O (water): -208.9
- CSCC(=O)F + C (methane) → CC(=O)F + CSC (dimethyl sulfide): 1.7
- CSCC(=O)F + C (methane) → CCSC + O=CF: 35.5
- CSCC(=O)F + ClCl (chlorine) → CSC(Cl)C(=O)F + Cl (hydrogen chloride): -102.2